## Conformers, computed (isolated molecules, atoms numbered as in the SMILES, hydrogens last, ±0.1 kcal/mol)

### CN(C)[C@@H]1CCCC[C@]1(O)/N=C/c1ccnnc1

conformer  shape                                                                                                                                                                        ΔE (kcal/mol)
1          C1-N2-C4-C5 -87°; C8-C9-O10-H34 156°; C8-C9-N11-C12 112°; N11-C12-C13-C14 -1°; N2 on C4 equatorial; O10 on C9 equatorial; N11 on C9 axial; hydrogen bond O10-H···N2 2.14 Å   0.00
2          C1-N2-C4-C5 -87°; C8-C9-O10-H34 156°; C8-C9-N11-C12 108°; N11-C12-C13-C14 176°; N2 on C4 equatorial; O10 on C9 equatorial; N11 on C9 axial; hydrogen bond O10-H···N2 2.13 Å  0.11
3          C1-N2-C4-C5 64°; C8-C9-O10-H34 -33°; C8-C9-N11-C12 121°; N11-C12-C13-C14 -175°; N2 on C4 equatorial; O10 on C9 equatorial; N11 on C9 axial                                   6.80
4          C1-N2-C4-C5 -87°; C8-C9-O10-H34 163°; C8-C9-N11-C12 112°; N11-C12-C13-C14 2°                                                                                                 7.01
5          C1-N2-C4-C5 69°; C8-C9-O10-H34 58°; C8-C9-N11-C12 110°; N11-C12-C13-C14 178°; N2 on C4 equatorial; O10 on C9 equatorial; N11 on C9 axial                                     7.33

### CN(C)[C@@H]1CCCC[C@@H]1/C=N/C1CCCCC1

conformer  shape                                                                                                                     ΔE (kcal/mol)
1          C1-N2-C4-C5 179°; C8-C9-C10-N11 10°; C10-N11-C12-C13 -122°; N2 on C4 axial; C10 on C9 equatorial; N11 on C12 equatorial   0.00
2          C1-N2-C4-C5 179°; C8-C9-C10-N11 171°; C10-N11-C12-C13 -116°; N2 on C4 axial; C10 on C9 equatorial; N11 on C12 equatorial  0.72
3          C1-N2-C4-C5 -66°; C8-C9-C10-N11 -6°; C10-N11-C12-C13 -127°; N2 on C4 axial; C10 on C9 equatorial; N11 on C12 equatorial   1.30
4          C1-N2-C4-C5 -173°; C8-C9-C10-N11 111°; C10-N11-C12-C13 126°                                                               2.58

### CN(C)[C@@H]1CCCC[C@H]1/C=N/C1CCCCC1

conformer  shape                                                         ΔE (kcal/mol)
1          C1-N2-C4-C5 -63°; C8-C9-C10-N11 -109°; C10-N11-C12-C13 -129°  0.00
2          C1-N2-C4-C5 61°; C8-C9-C10-N11 100°; C10-N11-C12-C13 120°     0.54
3          C1-N2-C4-C5 -65°; C8-C9-C10-N11 -6°; C10-N11-C12-C13 123°     0.89
4          C1-N2-C4-C5 -67°; C8-C9-C10-N11 120°; C10-N11-C12-C13 121°    0.89
5          C1-N2-C4-C5 -73°; C8-C9-C10-N11 19°; C10-N11-C12-C13 -123°    1.24